Computed bond dissociation enthalpy by substituent (isolated molecules, 298.15 K, ±0.02 eV):

substituent: molecule, product, bond dissociation enthalpy (eV)
bromo: ClCCCCCBr, ClCCC[CH]CBr + [H], 4.151
methylthio: CSCCCCCCl, CSC[CH]CCCCl + [H], 4.192
mercapto: SCCCCCCl, SC[CH]CCCCl + [H], 4.228
aminomethyl: NCCCCCCCl, NCC[CH]CCCCl + [H], 4.243
chloro: ClCCCCCCl, ClC[CH]CCCCl + [H], 4.243
methylsulfonyl: CS(=O)(=O)CCCCCCl, CS(=O)(=O)C[CH]CCCCl + [H], 4.244
isopropyl: CC(C)CCCCCCl, CC(C)C[CH]CCCCl + [H], 4.256
dimethylamino: CN(C)CCCCCCl, CN(C)C[CH]CCCCl + [H], 4.256
tert-butyl: CC(C)(C)CCCCCCl, CC(C)(C)C[CH]CCCCl + [H], 4.267
acetamido: CC(=O)NCCCCCCl, CC(=O)NC[CH]CCCCl + [H], 4.276
phenyl: ClCCCCCc1ccccc1, ClCCC[CH]Cc1ccccc1 + [H], 4.279
ethyl: CCCCCCCCl, CCC[CH]CCCCl + [H], 4.279
benzyl: ClCCCCCCc1ccccc1, ClCCC[CH]CCc1ccccc1 + [H], 4.281
hydroxymethyl: OCCCCCCCl, OCC[CH]CCCCl + [H], 4.281
H: CCCCCCl, C[CH]CCCCl + [H], 4.282
acetyl: CC(=O)CCCCCCl, CC(=O)C[CH]CCCCl + [H], 4.285
trifluoromethyl: FC(F)(F)CCCCCCl, FC(F)(F)C[CH]CCCCl + [H], 4.291
methyl: CCCCCCCl, CC[CH]CCCCl + [H], 4.292
cyclopropyl: ClCCCCCC1CC1, ClCCC[CH]CC1CC1 + [H], 4.295
amino: NCCCCCCl, NC[CH]CCCCl + [H], 4.296
vinyl: C=CCCCCCCl, C=CC[CH]CCCCl + [H], 4.298
formyl: O=CCCCCCCl, O=CC[CH]CCCCl + [H], 4.303
methoxycarbonyl: COC(=O)CCCCCCl, COC(=O)C[CH]CCCCl + [H], 4.306
carboxy: O=C(O)CCCCCCl, O=C(O)C[CH]CCCCl + [H], 4.316
nitro: O=[N+]([O-])CCCCCCl, O=[N+]([O-])C[CH]CCCCl + [H], 4.320
acetoxy: CC(=O)OCCCCCCl, CC(=O)OC[CH]CCCCl + [H], 4.324
hydroxy: OCCCCCCl, OC[CH]CCCCl + [H], 4.328
fluoro: FCCCCCCl, FC[CH]CCCCl + [H], 4.332
methoxy: COCCCCCCl, COC[CH]CCCCl + [H], 4.335
cyano: N#CCCCCCCl, N#CC[CH]CCCCl + [H], 4.337
ethynyl: C#CCCCCCCl, C#CC[CH]CCCCl + [H], 4.343
carbamoyl: NC(=O)CCCCCCl, NC(=O)C[CH]CCCCl + [H], 4.353